Proton affinities, computed (gas phase, 298.15 K, ±2 kJ/mol)

**CC(=O)CC(=O)Nc1cccc(CO)c1**

| ion formed | atom | proton affinity (kJ/mol) |
| --- | --- | --- |
| CC(=O)CC(=[OH+])Nc1cccc(CO)c1 | O | 925 |

**O=C(CF)c1cccc(O)c1**

| ion formed | atom | proton affinity (kJ/mol) |
| --- | --- | --- |
| Oc1cccc(C(=[OH+])CF)c1 | O | 853 |
| O=C(CF)c1cccc([OH2+])c1 | O | 730 |

**C=CC1CCC(N(C)C)CC1**

| ion formed | atom | proton affinity (kJ/mol) |
| --- | --- | --- |
| C=CC1CCC([NH+](C)C)CC1 | N | 978 |

**OCC(O)C(O)B(O)O**

| ion formed | atom | proton affinity (kJ/mol) |
| --- | --- | --- |
| OCC(O)C([OH2+])B(O)O | O | 870 |
| OCC([OH2+])C(O)B(O)O | O | 842 |
| OB(O)C(O)C(O)C[OH2+] | O | 826 |

**CP(C)C1NC1CCl**

| ion formed | atom | proton affinity (kJ/mol) |
| --- | --- | --- |
| C[PH+](C)C1NC1CCl | P | 949 |
| CP(C)C1[NH2+]C1CCl | N | 928 |

**O=C(Cc1ccc([N+](=O)[O-])cc1)CC(O)Cl**

| ion formed | atom | proton affinity (kJ/mol) |
| --- | --- | --- |
| O=[N+]([O-])c1ccc(CC(=[OH+])CC(O)Cl)cc1 | O | 825 |